Computed conformers (gas phase, atoms numbered as in the SMILES, hydrogens last, machine-learned potential, ±0.1 kcal/mol)

C=C/C=C(\C(=O)O)C(=O)C(=O)O

conformer: shape | energy above the lowest (kcal/mol)
1: C1-C2-C3-C4 -179°; C3-C4-C5-O6 -37°; C4-C5-O7-H17 177°; C3-C4-C8-O9 -29°; C4-C8-C10-O11 -8°; hydrogen bond O12-H···O9 2.03 Å | 0.00
2: C1-C2-C3-C4 179°; C3-C4-C5-O6 44°; C4-C5-O7-H17 -179°; C3-C4-C8-O9 -159°; C4-C8-C10-O11 5°; hydrogen bond O12-H···O9 1.93 Å | 0.44
3: C1-C2-C3-C4 -178°; C3-C4-C5-O6 130°; C4-C5-O7-H17 -179°; C3-C4-C8-O9 -25°; C4-C8-C10-O11 -10°; hydrogen bond O12-H···O9 2.04 Å | 0.92
4: C1-C2-C3-C4 -179°; C3-C4-C5-O6 -27°; C4-C5-O7-H17 178°; C3-C4-C8-O9 -22°; C4-C8-C10-O11 -38° | 1.67
5: C1-C2-C3-C4 -179°; C3-C4-C5-O6 152°; C4-C5-O7-H17 179°; C3-C4-C8-O9 -17°; C4-C8-C10-O11 -49° | 1.73

C=C/C=C(/C(=O)O)C(=O)CC(=O)O

1: C1-C2-C3-C4 179°; C3-C4-C5-O6 174°; C4-C5-O7-H18 179°; C3-C4-C8-O9 -29°; C4-C8-C10-C11 -43° | 0.00
2: C1-C2-C3-C4 179°; C3-C4-C5-O6 -172°; C4-C5-O7-H18 -178°; C3-C4-C8-O9 39°; C4-C8-C10-C11 148°; hydrogen bond O13-H···O9 1.77 Å | 1.28
3: C1-C2-C3-C4 -180°; C3-C4-C5-O6 -5°; C4-C5-O7-H18 -179°; C3-C4-C8-O9 -33°; C4-C8-C10-C11 -39° | 1.57